## Reaction enthalpies from bond strengths (computed, isolated molecules, 298.15 K, bond dissociation enthalpies in kcal/mol, ±0.6 kcal/mol)

C#Cc1cccc(NC(=O)CNC(C)=O)c1 + methane, C → CCNC(C)=O + C#Cc1cccc(NC=O)c1: ΔH 11.2 kcal/mol
  broken: C-C in C#Cc1cccc(NC(=O)CNC(C)=O)c1 84.1, C-H in methane, C 104.7
  formed: C-C in CCNC(C)=O 83.6, C-H in C#Cc1cccc(NC=O)c1 94.0

CC(=O)NC1CCCCC1S + chlorine, ClCl → O=C(CCl)NC1CCCCC1S + hydrogen chloride, Cl: ΔH -26.4 kcal/mol
  broken: C-H in CC(=O)NC1CCCCC1S 98.4, Cl-Cl in chlorine, ClCl 57.8
  formed: C-Cl in O=C(CCl)NC1CCCCC1S 79.6, H-Cl in hydrogen chloride, Cl 103.0